# Calculated bonds broken and formed (isolated molecules, 298.15 K, bond dissociation enthalpies in kJ/mol, ±3 kJ/mol)

O=P(O)(O)OCC(O)CCc1ccccc1 + O -> O=P(O)(O)OCC(O)CO + Cc1ccccc1
Broken: C-C in O=P(O)(O)OCC(O)CCc1ccccc1 324.4, O-H in O 496.4
Formed: C-O in O=P(O)(O)OCC(O)CO 413.0, C-H in Cc1ccccc1 374.7
ΔH = 820.8 - 787.7 = 33.1 kJ/mol